Relaxed molecules: computed positions (Å); atoms in no particular order

Positions:
H1 -1.280 1.345 -2.048
C2 -0.324 1.149 -1.567
H3 0.144 0.285 -2.038
H4 0.168 3.267 -1.329
H5 1.561 -1.496 0.386
H6 1.236 2.438 0.787
H7 0.287 -2.075 -0.711
H8 -1.666 -3.236 0.463
C9 1.045 1.744 -0.028
C10 0.681 2.310 -1.416
C11 0.484 -1.596 0.249
C12 -0.302 -2.265 1.424
C13 -0.313 0.992 -0.024
H14 0.325 -2.499 2.283
H15 -1.086 1.619 0.425
C16 -0.359 -0.367 0.551
H17 1.474 2.397 -2.155
O18 -1.020 -3.445 1.143
H19 -1.860 -0.634 2.181
C20 -1.066 -0.966 1.526
H21 1.870 1.035 -0.098

Bonds of each atom but hydrogen, with their lengths:
C2: H1 1.088, H3 1.090, C10 1.543, C13 1.551
C9: H6 1.087, C10 1.543, C13 1.552, H21 1.090
C10: C2 1.543, H4 1.089, C9 1.543, H17 1.087
C11: H5 1.090, H7 1.091, C12 1.564, C16 1.521
C12: C11 1.564, H14 1.089, O18 1.410, C20 1.510
C13: C2 1.551, C9 1.552, H15 1.092, C16 1.476
C16: C11 1.521, C13 1.476, C20 1.345
O18: H8 0.961, C12 1.410
C20: C12 1.510, C16 1.345, H19 1.082

Double bond: C16=C20

SMILES: O[C@@H]1C=C(C2CCC2)C1

Atoms in the order of the SMILES: O18, C12, C20, C16, C13, C9, C10, C2, C11

Positions:
H1 3.279 -1.616 0.301
H2 1.692 0.017 1.632
C3 -1.468 1.433 -0.315
H4 2.034 -2.680 -1.752
O5 -3.107 -0.453 0.417
C6 -0.412 2.415 -0.543
C7 2.253 -1.418 0.038
H8 -0.703 0.838 1.626
N9 -2.106 -0.577 1.072
H10 -2.353 1.941 0.064
C11 1.398 -0.540 0.755
N12 0.436 3.185 -0.696
H13 -1.739 0.970 -1.263
C14 1.630 -1.983 -1.038
C15 -0.997 0.377 0.681
S16 0.012 -1.455 -1.187
C17 0.149 -0.453 0.207

Bonds of each atom but hydrogen, with their lengths:
C3: C6 1.460, H10 1.089, H13 1.089, C15 1.526
O5: N9 1.203
C6: C3 1.460, N12 1.156
C7: H1 1.078, C11 1.420, C14 1.366
N9: O5 1.203, C15 1.514
C11: H2 1.080, C7 1.420, C17 1.367
N12: C6 1.156
C14: H4 1.076, C7 1.366, S16 1.708
C15: C3 1.526, H8 1.092, N9 1.514, C17 1.492
S16: C14 1.708, C17 1.722
C17: C11 1.367, C15 1.492, S16 1.722

Double bond: O5=N9
Triple bond: C6#N12
Aromatic bonds: C7:C11, C7:C14, C11:C17, C14:S16, S16:C17

SMILES: N#CC[C@@H](N=O)c1cccs1

Atoms in the order of the SMILES: N12, C6, C3, C15, N9, O5, C17, C11, C7, C14, S16